Deprotonation enthalpies, calculated (gas phase, 298.15 K, ±2 kJ/mol):

CCN1CC(C(F)(F)F)CC1=O:

{"ion_formed": "CCN1CC(C(F)(F)F)[CH-]C1=O", "atom": "C", "deprotonation_enthalpy_kj_per_mol": 1524}

CCN1CC(C)CC1=O:

{"ion_formed": "CCN1CC(C)[CH-]C1=O", "atom": "C", "deprotonation_enthalpy_kj_per_mol": 1565}

CCN1CC(C=O)CC1=O:

{"ion_formed": "CCN1C[C-](C=O)CC1=O", "atom": "C", "deprotonation_enthalpy_kj_per_mol": 1482}
{"ion_formed": "CCN1CC(C=O)[CH-]C1=O", "atom": "C", "deprotonation_enthalpy_kj_per_mol": 1516}

CCN1CC(CN)CC1=O:

{"ion_formed": "CCN1CC(CN)[CH-]C1=O", "atom": "C", "deprotonation_enthalpy_kj_per_mol": 1559}
{"ion_formed": "CCN1CC(C[NH-])CC1=O", "atom": "N", "deprotonation_enthalpy_kj_per_mol": 1615}

CCN1CC(Cc2ccccc2)CC1=O:

{"ion_formed": "CCN1CC(Cc2ccccc2)[CH-]C1=O", "atom": "C", "deprotonation_enthalpy_kj_per_mol": 1553}

CCN1CC(N(C)C)CC1=O:

{"ion_formed": "CCN1CC(N(C)C)[CH-]C1=O", "atom": "C", "deprotonation_enthalpy_kj_per_mol": 1558}

CCN1CC(NC(C)=O)CC1=O:

{"ion_formed": "CCN1CC([N-]C(C)=O)CC1=O", "atom": "N", "deprotonation_enthalpy_kj_per_mol": 1463}
{"ion_formed": "CCN1CC(NC(C)=O)[CH-]C1=O", "atom": "C", "deprotonation_enthalpy_kj_per_mol": 1526}
{"ion_formed": "[CH2-]C(=O)NC1CC(=O)N(CC)C1", "atom": "C", "deprotonation_enthalpy_kj_per_mol": 1541}

CCN1CC(O)CC1=O:

{"ion_formed": "CCN1CC([O-])CC1=O", "atom": "O", "deprotonation_enthalpy_kj_per_mol": 1520}
{"ion_formed": "CCN1CC(O)[CH-]C1=O", "atom": "C", "deprotonation_enthalpy_kj_per_mol": 1529}

CCN1CC(OC)CC1=O:

{"ion_formed": "CCN1CC(OC)[CH-]C1=O", "atom": "C", "deprotonation_enthalpy_kj_per_mol": 1532}

CCN1CC(c2ccccc2)CC1=O:

{"ion_formed": "CCN1CC(c2ccccc2)[CH-]C1=O", "atom": "C", "deprotonation_enthalpy_kj_per_mol": 1545}

CCN1CCCC1=O:

{"ion_formed": "CCN1CC[CH-]C1=O", "atom": "C", "deprotonation_enthalpy_kj_per_mol": 1572}